**Bonds broken and formed (computed, gas phase, 298.15 K, bond dissociation enthalpies in kJ/mol, ±2 kJ/mol)**

NCc1coc(CN)n1 + CCl -> CN + NCc1coc(CCl)n1; broken N-C in NCc1coc(CN)n1 307.5, C-Cl in CCl 349.7; formed N-C in CN 352.4, C-Cl in NCc1coc(CCl)n1 289.7; ΔH 657.2 - 642.1 = 15.1 kJ/mol

O=[N+]([O-])c1ccccc1Br + N -> Nc1ccccc1Br + O=[NH+][O-]; broken C-N in O=[N+]([O-])c1ccccc1Br 283.1, N-H in N 448.6; formed C-N in Nc1ccccc1Br 446.3, N-H in O=[NH+][O-] 294.5; ΔH 731.7 - 740.8 = -9.1 kJ/mol

C1CC(C2CC2)C(C2CC2)C1 + S -> SC1CC1 + C1CCC(C2CC2)C1; broken C-C in C1CC(C2CC2)C(C2CC2)C1 400.1, S-H in S 380.5; formed C-S in SC1CC1 349.3, C-H in C1CCC(C2CC2)C1 402.2; ΔH 780.6 - 751.5 = 29.1 kJ/mol

C=C(C=CC=O)S(C)(=O)=O + OO -> O + C=C(C=CC(=O)O)S(C)(=O)=O; broken H-C in C=C(C=CC=O)S(C)(=O)=O 378.8, O-O in OO 209.5; formed H-O in O 496.4, C-O in C=C(C=CC(=O)O)S(C)(=O)=O 454.7; ΔH 588.3 - 951.1 = -362.8 kJ/mol

Sc1nccc2n[nH]nc12 + ClCl -> Sc1ncc(Cl)c2n[nH]nc12 + Cl; broken C-H in Sc1nccc2n[nH]nc12 483.8, Cl-Cl in ClCl 242.0; formed C-Cl in Sc1ncc(Cl)c2n[nH]nc12 406.0, H-Cl in Cl 431.1; ΔH 725.8 - 837.1 = -111.3 kJ/mol